# Calculated conformers (gas phase, atoms numbered as in the SMILES, hydrogens last, from a machine-learned potential, ±0.4 kJ/mol)

## CC(=O)OC[C@H](Br)c1ccncc1

{"conformer": "1", "shape": "C1-C2-O4-C5 -179°; C2-O4-C5-C6 73°; O4-C5-C6-Br7 172°; C5-C6-C8-C9 -115°", "energy_above_the_lowest_kj_per_mol": 0.00}
{"conformer": "2", "shape": "C1-C2-O4-C5 179°; C2-O4-C5-C6 -76°; O4-C5-C6-Br7 -57°; C5-C6-C8-C9 65°", "energy_above_the_lowest_kj_per_mol": 1.45}
{"conformer": "3", "shape": "C1-C2-O4-C5 177°; C2-O4-C5-C6 -117°; O4-C5-C6-Br7 -178°; C5-C6-C8-C9 45°", "energy_above_the_lowest_kj_per_mol": 2.03}
{"conformer": "4", "shape": "C1-C2-O4-C5 179°; C2-O4-C5-C6 -172°; O4-C5-C6-Br7 -177°; C5-C6-C8-C9 53°", "energy_above_the_lowest_kj_per_mol": 3.82}
{"conformer": "5", "shape": "C1-C2-O4-C5 -178°; C2-O4-C5-C6 169°; O4-C5-C6-Br7 -65°; C5-C6-C8-C9 -118°", "energy_above_the_lowest_kj_per_mol": 5.55}

## CC(C)CCCOO

{"conformer": "1", "shape": "C1-C2-C4-C5 -174°; C2-C4-C5-C6 179°; C4-C5-C6-O7 -65°; C5-C6-O7-O8 -178°; C6-O7-O8-H22 -116°", "energy_above_the_lowest_kj_per_mol": 0.00}
{"conformer": "2", "shape": "C1-C2-C4-C5 -173°; C2-C4-C5-C6 176°; C4-C5-C6-O7 59°; C5-C6-O7-O8 70°; C6-O7-O8-H22 -117°", "energy_above_the_lowest_kj_per_mol": 0.03}
{"conformer": "3", "shape": "C1-C2-C4-C5 -62°; C2-C4-C5-C6 -173°; C4-C5-C6-O7 -64°; C5-C6-O7-O8 177°; C6-O7-O8-H22 117°", "energy_above_the_lowest_kj_per_mol": 0.09}
{"conformer": "4", "shape": "C1-C2-C4-C5 -179°; C2-C4-C5-C6 56°; C4-C5-C6-O7 58°; C5-C6-O7-O8 -176°; C6-O7-O8-H22 -117°", "energy_above_the_lowest_kj_per_mol": 0.50}
{"conformer": "5", "shape": "C1-C2-C4-C5 -174°; C2-C4-C5-C6 176°; C4-C5-C6-O7 177°; C5-C6-O7-O8 72°; C6-O7-O8-H22 -115°", "energy_above_the_lowest_kj_per_mol": 0.51}

## CO/C(CSC)=N/CO

{"conformer": "1", "shape": "C1-O2-C3-C4 178°; O2-C3-C4-S5 -107°; C3-C4-S5-C6 54°; C3-N7-C8-O9 -93°; N7-C8-O9-H20 72°", "energy_above_the_lowest_kj_per_mol": 0.00}
{"conformer": "2", "shape": "C1-O2-C3-C4 -180°; O2-C3-C4-S5 -109°; C3-C4-S5-C6 59°; C3-N7-C8-O9 145°; N7-C8-O9-H20 42°", "energy_above_the_lowest_kj_per_mol": 1.99}
{"conformer": "3", "shape": "C1-O2-C3-C4 177°; O2-C3-C4-S5 -71°; C3-C4-S5-C6 -67°; C3-N7-C8-O9 73°; N7-C8-O9-H20 56°", "energy_above_the_lowest_kj_per_mol": 6.01}
{"conformer": "4", "shape": "C1-O2-C3-C4 177°; O2-C3-C4-S5 -94°; C3-C4-S5-C6 -179°; C3-N7-C8-O9 79°; N7-C8-O9-H20 57°", "energy_above_the_lowest_kj_per_mol": 7.49}
{"conformer": "5", "shape": "C1-O2-C3-C4 178°; O2-C3-C4-S5 -98°; C3-C4-S5-C6 63°; C3-N7-C8-O9 67°; N7-C8-O9-H20 164°", "energy_above_the_lowest_kj_per_mol": 11.74}

## CO/C(CSC)=N\CO

{"conformer": "1", "shape": "C1-O2-C3-C4 10°; O2-C3-C4-S5 75°; C3-C4-S5-C6 65°; C3-N7-C8-O9 -173°; N7-C8-O9-H20 -35°", "energy_above_the_lowest_kj_per_mol": 0.00}
{"conformer": "2", "shape": "C1-O2-C3-C4 -14°; O2-C3-C4-S5 -72°; C3-C4-S5-C6 -63°; C3-N7-C8-O9 -167°; N7-C8-O9-H20 -31°", "energy_above_the_lowest_kj_per_mol": 0.59}
{"conformer": "3", "shape": "C1-O2-C3-C4 -14°; O2-C3-C4-S5 -73°; C3-C4-S5-C6 -61°; C3-N7-C8-O9 62°; N7-C8-O9-H20 -67°", "energy_above_the_lowest_kj_per_mol": 1.14}
{"conformer": "4", "shape": "C1-O2-C3-C4 -8°; O2-C3-C4-S5 -75°; C3-C4-S5-C6 -65°; C3-N7-C8-O9 -60°; N7-C8-O9-H20 66°", "energy_above_the_lowest_kj_per_mol": 3.76}
{"conformer": "5", "shape": "C1-O2-C3-C4 -16°; O2-C3-C4-S5 -74°; C3-C4-S5-C6 174°; C3-N7-C8-O9 -170°; N7-C8-O9-H20 -38°", "energy_above_the_lowest_kj_per_mol": 10.08}

## CSc1c[nH]c2cc(S)ccc12

{"conformer": "1", "shape": "C1-S2-C3-C4 -106°; C7-C8-S9-H19 -138°", "energy_above_the_lowest_kj_per_mol": 0.00}
{"conformer": "2", "shape": "C1-S2-C3-C4 -106°; C7-C8-S9-H19 149°", "energy_above_the_lowest_kj_per_mol": 0.10}
{"conformer": "3", "shape": "C1-S2-C3-C4 106°; C7-C8-S9-H19 48°", "energy_above_the_lowest_kj_per_mol": 1.60}

## CC(C)(C)c1c2c(F)nccc2cn1[Si](C)(C)C

{"conformer": "1", "shape": "C1-C2-C5-C6 -165°; C13-N14-Si15-C16 -113°", "energy_above_the_lowest_kj_per_mol": 0.00}
{"conformer": "2", "shape": "C1-C2-C5-C6 7°; C13-N14-Si15-C16 144°", "energy_above_the_lowest_kj_per_mol": 10.61}